Bond strengths (computed, gas phase, 298.15 K, machine-learned potential, ±2 kJ/mol)

**Sc1cccc(Cc2ccccc2)c1**

| bond | radicals formed | bond dissociation enthalpy (kJ/mol) |
| --- | --- | --- |
| S-H | [S]c1cccc(Cc2ccccc2)c1 + [H] (hydrogen atom) | 336 |
| C-H | Sc1cccc([CH]c2ccccc2)c1 + [H] (hydrogen atom) | 348 |
| C-S | [SH] (sulfanyl radical) + [c]1cccc(Cc2ccccc2)c1 | 367 |
| C-C | [CH2]c1cccc(S)c1 + [c]1ccccc1 (phenyl radical) | 379 |
| C-C | Sc1c[c]ccc1 + [CH2]c1ccccc1 (benzyl radical) | 380 |
| C-H | Sc1c[c]cc(Cc2ccccc2)c1 + [H] (hydrogen atom) | 471 |
| C-H | Sc1cccc(Cc2c[c]ccc2)c1 + [H] (hydrogen atom) | 471 |
| C-H | Sc1cccc(Cc2[c]cccc2)c1 + [H] (hydrogen atom) | 471 |
| C-H | Sc1[c]c(Cc2ccccc2)ccc1 + [H] (hydrogen atom) | 472 |
| C-H | Sc1cccc(Cc2cc[c]cc2)c1 + [H] (hydrogen atom) | 473 |
| C-H | Sc1[c]ccc(Cc2ccccc2)c1 + [H] (hydrogen atom) | 473 |
| C-H | Sc1cc[c]c(Cc2ccccc2)c1 + [H] (hydrogen atom) | 474 |

**c1cc(C2CCC2)cc(C2CC2)c1**

| bond | radicals formed | bond dissociation enthalpy (kJ/mol) |
| --- | --- | --- |
| C-H | c1cc([C]2CCC2)cc(C2CC2)c1 + [H] (hydrogen atom) | 360 |
| C-H | c1cc([C]2CC2)cc(C2CCC2)c1 + [H] (hydrogen atom) | 409 |
| C-H | [CH]1CC(c2cccc(C3CC3)c2)C1 + [H] (hydrogen atom) | 419 |
| C-H | [CH]1CCC1c1cccc(C2CC2)c1 + [H] (hydrogen atom) | 419 |
| C-C | [c]1cccc(C2CC2)c1 + [CH]1CCC1 | 433 |
| C-H | [CH]1CC1c1cccc(C2CCC2)c1 + [H] (hydrogen atom) | 452 |
| C-H | [c]1c(C2CCC2)cccc1C1CC1 + [H] (hydrogen atom) | 466 |
| C-H | [c]1ccc(C2CCC2)cc1C1CC1 + [H] (hydrogen atom) | 470 |
| C-H | [c]1cc(C2CCC2)cc(C2CC2)c1 + [H] (hydrogen atom) | 470 |
| C-C | [c]1cccc(C2CCC2)c1 + [CH]1CC1 | 470 |
| C-H | [c]1ccc(C2CC2)cc1C1CCC1 + [H] (hydrogen atom) | 470 |

**c1ccc(-c2cccc(C3CC3)c2)cc1**

| bond | radicals formed | bond dissociation enthalpy (kJ/mol) |
| --- | --- | --- |
| C-H | c1ccc(-c2cccc([C]3CC3)c2)cc1 + [H] (hydrogen atom) | 409 |
| C-H | [CH]1CC1c1cccc(-c2ccccc2)c1 + [H] (hydrogen atom) | 453 |
| C-H | [c]1c(-c2ccccc2)cccc1C1CC1 + [H] (hydrogen atom) | 468 |
| C-H | [c]1ccc(-c2ccccc2)cc1C1CC1 + [H] (hydrogen atom) | 470 |
| C-H | [c]1ccccc1-c1cccc(C2CC2)c1 + [H] (hydrogen atom) | 470 |
| C-H | [c]1cc(-c2ccccc2)cc(C2CC2)c1 + [H] (hydrogen atom) | 471 |
| C-H | [c]1cccc(-c2cccc(C3CC3)c2)c1 + [H] (hydrogen atom) | 471 |
| C-C | [c]1cccc(-c2ccccc2)c1 + [CH]1CC1 | 471 |
| C-H | [c]1ccc(-c2cccc(C3CC3)c2)cc1 + [H] (hydrogen atom) | 472 |
| C-H | [c]1ccc(C2CC2)cc1-c1ccccc1 + [H] (hydrogen atom) | 473 |
| C-C | [c]1ccccc1 (phenyl radical) + [c]1cccc(C2CC2)c1 | 493 |

**C#Cc1ccc(C(=O)OC)cc1**

| bond | radicals formed | bond dissociation enthalpy (kJ/mol) |
| --- | --- | --- |
| C-O | C#Cc1ccc(C([O])=O)cc1 + [CH3] (methyl radical) | 368 |
| C-H | C#Cc1ccc(C(=O)O[CH2])cc1 + [H] (hydrogen atom) | 415 |
| C-O | C#Cc1ccc([C]=O)cc1 + C[O] (methoxy radical) | 422 |
| C-C | C#Cc1cc[c]cc1 + CO[C]=O | 451 |
| C-H | C#Cc1c[c]c(C(=O)OC)cc1 + [H] (hydrogen atom) | 477 |
| C-H | C#Cc1[c]cc(C(=O)OC)cc1 + [H] (hydrogen atom) | 478 |
| C-H | [C]#Cc1ccc(C(=O)OC)cc1 + [H] (hydrogen atom) | 550 |
| C-C | [C]#C + COC(=O)c1cc[c]cc1 | 584 |

**C#Cc1ccc(C(C)C)cc1**

| bond | radicals formed | bond dissociation enthalpy (kJ/mol) |
| --- | --- | --- |
| C-C | C#Cc1ccc([CH]C)cc1 + [CH3] (methyl radical) | 316 |
| C-H | C#Cc1ccc([C](C)C)cc1 + [H] (hydrogen atom) | 359 |
| C-C | C#Cc1cc[c]cc1 + C[CH]C (isopropyl radical) | 423 |
| C-H | C#Cc1ccc(C([CH2])C)cc1 + [H] (hydrogen atom) | 425 |
| C-H | C#Cc1c[c]c(C(C)C)cc1 + [H] (hydrogen atom) | 469 |
| C-H | C#Cc1[c]cc(C(C)C)cc1 + [H] (hydrogen atom) | 476 |
| C-H | [C]#Cc1ccc(C(C)C)cc1 + [H] (hydrogen atom) | 544 |
| C-C | [C]#C + CC(C)c1cc[c]cc1 | 587 |

**C#Cc1ccc(C(N)=O)cc1**

| bond | radicals formed | bond dissociation enthalpy (kJ/mol) |
| --- | --- | --- |
| C-N | C#Cc1ccc([C]=O)cc1 + [NH2] (amino radical) | 411 |
| C-C | C#Cc1cc[c]cc1 + N[C]=O | 421 |
| N-H | C#Cc1ccc(C([NH])=O)cc1 + [H] (hydrogen atom) | 462 |
| C-H | C#Cc1c[c]c(C(N)=O)cc1 + [H] (hydrogen atom) | 464 |
| C-H | C#Cc1[c]cc(C(N)=O)cc1 + [H] (hydrogen atom) | 478 |
| C-H | [C]#Cc1ccc(C(N)=O)cc1 + [H] (hydrogen atom) | 550 |
| C-C | [C]#C + NC(=O)c1cc[c]cc1 | 585 |